Computed conformers of C=C(C)COCN (gas phase, atoms numbered as in the SMILES, hydrogens last, from a machine-learned potential, ±0.4 kJ/mol):

conformer,shape,ΔE (kJ/mol)
1,C1-C2-C4-O5 -127°; C2-C4-O5-C6 69°; C4-O5-C6-N7 176°; O5-C6-N7-H17 62°,0.0
2,C1-C2-C4-O5 -126°; C2-C4-O5-C6 -177°; C4-O5-C6-N7 -179°; O5-C6-N7-H17 60°,1.3
3,C1-C2-C4-O5 0°; C2-C4-O5-C6 -180°; C4-O5-C6-N7 -180°; O5-C6-N7-H17 -59°,1.4
4,C1-C2-C4-O5 9°; C2-C4-O5-C6 83°; C4-O5-C6-N7 -176°; O5-C6-N7-H17 -58°,2.8